## Calculated reaction energies (isolated molecules, 298.15 K, ±0.04 eV)

reaction: type; heat of reaction (eV)
CN(C)CC(=O)Nc1cccc(C#N)c1 + methane (C) ⇌ CC(=O)Nc1cccc(C#N)c1 + trimethylamine (CN(C)C): exchange of groups with methane; 0.296
CN(C)CC(=O)Nc1cccc(C#N)c1 + water (O) ⇌ CN(C)CC(=O)O + N#Cc1cccc(N)c1: hydrolysis of the C(=O)-N bond; 0.215
CN(C)CC(=O)Nc1cccc(C(C)(C)C)c1 + chlorine (ClCl) ⇌ CN(C)CC(=O)Nc1cccc(C(C)(C)C)c1Cl + hydrogen chloride (Cl): chlorination of the aromatic ring; -1.109
CN(C)CC(=O)Nc1cccc(C(C)(C)C)c1 + nitric acid (O[N+](=O)[O-]) ⇌ CN(C)CC(=O)Nc1cc([N+](=O)[O-])cc(C(C)(C)C)c1 + water (O): nitration of the aromatic ring with nitric acid; -1.364